Bond lengths and angles, computed (isolated molecules, atoms numbered as in the SMILES, hydrogens last)

C=C[C@@]12CCC[C@@]1(OCC)[C@](C)([C@@H](F)[C@H]1CCOC1)CCN2

bond     length (Å)
C1=C2    1.335
C2-C3    1.522
C3-C4    1.532
C4-C5    1.548
C5-C6    1.547
C6-C7    1.526
C7-O8    1.438
O8-C9    1.419
C9-C10   1.512
C7-C11   1.558
C11-C12  1.528
C11-C13  1.537
C13-F14  1.404
C13-C15  1.524
C15-C16  1.535
C16-C17  1.514
C17-O18  1.418
O18-C19  1.425
C11-C20  1.548
C20-C21  1.524
C21-N22  1.461
C7-C3    1.574
C19-C15  1.546
N22-C3   1.461

angle      value (degrees)
C1-C2-C3   128.2
C2-C3-C4   109.5
C2-C3-C7   115.9
C2-C3-N22  109.3
C4-C3-C7   99.8
C4-C3-N22  114.1
C7-C3-N22  108.1
C3-C4-C5   104.2
C4-C5-C6   106.0
C5-C6-C7   103.7
C6-C7-O8   111.3
C6-C7-C11  121.0
C6-C7-C3   100.5
O8-C7-C11  105.9

C=C[C@@]12CCC[C@]1(OCC)[C@@](C)([C@@H](F)[C@@H]1CCOC1)CCN2

bond     length (Å)
C1=C2    1.332
C2-C3    1.506
C3-C4    1.537
C4-C5    1.536
C5-C6    1.542
C6-C7    1.543
C7-O8    1.432
O8-C9    1.417
C9-C10   1.512
C7-C11   1.561
C11-C12  1.529
C11-C13  1.554
C13-F14  1.407
C13-C15  1.526
C15-C16  1.530
C16-C17  1.523
C17-O18  1.429
O18-C19  1.422
C11-C20  1.536
C20-C21  1.518
C21-N22  1.458
C7-C3    1.578
C19-C15  1.526
N22-C3   1.463

angle      value (degrees)
C1-C2-C3   124.6
C2-C3-C4   110.1
C2-C3-C7   114.1
C2-C3-N22  110.6
C4-C3-C7   103.0
C4-C3-N22  106.3
C7-C3-N22  112.3
C3-C4-C5   105.9
C4-C5-C6   106.0
C5-C6-C7   107.9
C6-C7-O8   111.5
C6-C7-C11  112.5
C6-C7-C3   103.0
O8-C7-C11  103.5

N#CC/C=C/C(=O)Cc1ccc([N+](=O)[O-])cc1

bond     length (Å)
N1#C2    1.155
C2-C3    1.462
C3-C4    1.500
C4=C5    1.333
C5-C6    1.488
C6=O7    1.213
C6-C8    1.518
C8-C9    1.508
C9:C10   1.397
C10:C11  1.386
C11:C12  1.387
C12-N13  1.468
N13=O14  1.222
N13-O15  1.222
C12:C16  1.385
C16:C17  1.389
C17:C9   1.394

angle        value (degrees)
N1-C2-C3     178.0
C2-C3-C4     113.0
C3-C4-C5     125.1
C4-C5-C6     120.6
C5-C6-O7     122.5
C5-C6-C8     115.8
O7-C6-C8     121.7
C6-C8-C9     109.3
C8-C9-C10    119.3
C8-C9-C17    121.4
C10-C9-C17   119.3
C9-C10-C11   120.8
C10-C11-C12  118.4
C11-C12-N13  118.8

C/C=C\C(=O)C[N+](=O)[O-]

bond   length (Å)
C1-C2  1.491
C2=C3  1.343
C3-C4  1.470
C4=O5  1.213
C4-C6  1.532
C6-N7  1.485
N7=O8  1.223
N7-O9  1.221

angle     value (degrees)
C1-C2-C3  127.8
C2-C3-C4  124.4
C3-C4-O5  125.2
C3-C4-C6  118.0
O5-C4-C6  116.8
C4-C6-N7  112.3
C6-N7-O8  117.8
C6-N7-O9  116.6
O8-N7-O9  125.5

CC[N@@]1[C@@H]2N(/C=N/c3ccccc3)CN[C@H]3CCCC[C@]321

bond     length (Å)
C1-C2    1.517
C2-N3    1.459
N3-C4    1.461
C4-N5    1.420
N5-C6    1.360
C6=N7    1.280
N7-C8    1.406
C8:C9    1.398
C9:C10   1.391
C10:C11  1.389
C11:C12  1.393
C12:C13  1.387
N5-C14   1.470
C14-N15  1.437
N15-C16  1.463
C16-C17  1.520
C17-C18  1.531
C18-C19  1.543
C19-C20  1.529
C20-C21  1.511
C21-N3   1.474
C21-C4   1.480
C13:C8   1.398
C21-C16  1.535

angle      value (degrees)
C1-C2-N3   109.2
C2-N3-C4   115.9
C2-N3-C21  119.6
C4-N3-C21  60.5
N3-C4-N5   119.9
N3-C4-C21  60.2
N5-C4-C21  120.6
C4-N5-C6   118.6
C4-N5-C14  118.3
C6-N5-C14  118.8
N5-C6-N7   122.8
C6-N7-C8   116.8
N7-C8-C9   122.7
N7-C8-C13  118.4

CC[N@@]1[C@@H]2N(/C=N\c3ccccc3)CN[C@@H]3CCCC[C@]321

bond     length (Å)
C1-C2    1.517
C2-N3    1.467
N3-C4    1.457
C4-N5    1.439
N5-C6    1.381
C6=N7    1.274
N7-C8    1.397
C8:C9    1.398
C9:C10   1.391
C10:C11  1.391
C11:C12  1.393
C12:C13  1.388
N5-C14   1.453
C14-N15  1.452
N15-C16  1.454
C16-C17  1.517
C17-C18  1.530
C18-C19  1.531
C19-C20  1.532
C20-C21  1.509
C21-N3   1.470
C21-C4   1.483
C13:C8   1.399
C21-C16  1.518

angle      value (degrees)
C1-C2-N3   109.4
C2-N3-C4   117.8
C2-N3-C21  120.5
C4-N3-C21  60.9
N3-C4-N5   116.3
N3-C4-C21  60.0
N5-C4-C21  118.7
C4-N5-C6   121.9
C4-N5-C14  113.4
C6-N5-C14  115.7
N5-C6-N7   132.7
C6-N7-C8   125.8
N7-C8-C9   122.6
N7-C8-C13  118.2